Computed isomers (isolated molecules, 298.15 K)

C15H27N3O4S (±4 kJ/mol)

isomer: enthalpy above the lowest of these (kJ/mol)
- NS(=O)(=O)[C@H]1C[C@H]2CCC[C@@H]2CCN[C@H]1C(=O)N[C@@H]1CCCO1: 0
- CS(=O)(=O)[C@H]1CCCC[C@H]1CCCn1nncc1C[C@@H](O)CO: 126
- C=CN1[C@H]2[C@H](O[C@H](C)C=O)[C@@H](C)NC[C@@H]2NCC[C@@H]1S(C)(=O)=O: 222
- O=C(CO[C@H]1CO[C@H]1NO)N[C@]12CCSC[C@H]1CCCCCN2: 280
- C=C[C@H]1C[C@H]2N(CO)[C@H](C=C)[C@@H](S(N)(=O)=O)[C@@]2(N(C)C)CCO1: 291

C6H9ClO (±0.8 kJ/mol)

- C=COC/C=C/CCl: 0
- C=COC/C=C\CCl: 8

C5H7NO5 (±2 kJ/mol)

- NC(=O)[C@H](O)C(=O)OCC=O: 0
- NC(=O)COC(=O)[C@H](O)C=O: 1
- O=C(O)CN(C(=O)O)[C@H]1CO1: 29
- CC(=O)ON(C(C)=O)C(=O)O: 32
- CC(=O)ON(C(=O)O)[C@H]1CO1: 211
- O=C(CCO)CC(=O)[N+](=O)[O-]: 328
- C=C[C@H](O)C(=O)OC[N+](=O)[O-]: 347
- C=CCOC(=O)[C@H](O)[N+](=O)[O-]: 347
- COCC(=O)CC(=O)[N+](=O)[O-]: 375

C4H8OSSi (±0.7 kJ/mol)

- O=C[C@H](S)/C=C/[SiH3]: 0
- O=C[C@H](S)/C=C\[SiH3]: 7

C13H14FNO (±1.1 kJ/mol)

- CC(=O)N/C=C(/c1ccc(F)cc1)C1CC1: 0
- CC(=O)N/C=C(\c1ccc(F)cc1)C1CC1: 5

C7H14O2SSi (±0.9 kJ/mol)

- C[Si](C)(C)[C@H](O)/C=C/C(=O)S: 0
- C[Si](C)(C)[C@H](O)/C=C\C(=O)S: 6